Conformers, computed (isolated molecules, atoms numbered as in the SMILES, hydrogens last, machine-learned potential, ±0.1 kcal/mol):

CCc1cc2ccc(Cc3ccccc3)cc2o1

{"conformer": "1", "shape": "C1-C2-C3-C4 1°; C7-C8-C9-C10 66°; C8-C9-C10-C11 -114°", "energy_above_the_lowest_kcal_per_mol": 0.00}
{"conformer": "2", "shape": "C1-C2-C3-C4 119°; C7-C8-C9-C10 -54°; C8-C9-C10-C11 -50°", "energy_above_the_lowest_kcal_per_mol": 0.07}
{"conformer": "3", "shape": "C1-C2-C3-C4 1°; C7-C8-C9-C10 115°; C8-C9-C10-C11 119°", "energy_above_the_lowest_kcal_per_mol": 0.09}
{"conformer": "4", "shape": "C1-C2-C3-C4 -112°; C7-C8-C9-C10 66°; C8-C9-C10-C11 -118°", "energy_above_the_lowest_kcal_per_mol": 0.10}
{"conformer": "5", "shape": "C1-C2-C3-C4 -116°; C7-C8-C9-C10 -129°; C8-C9-C10-C11 59°", "energy_above_the_lowest_kcal_per_mol": 0.14}

O/N=C/c1c[nH]cc1[C@H](O)c1ccncn1

{"conformer": "1", "shape": "H17-O1-N2-C3 179°; N2-C3-C4-C5 170°; C7-C8-C9-O10 -131°; C8-C9-O10-H23 -53°; C8-C9-C11-C12 122°; hydrogen bond O10-H···N2 1.91 Å", "energy_above_the_lowest_kcal_per_mol": 0.00}
{"conformer": "2", "shape": "H17-O1-N2-C3 -180°; N2-C3-C4-C5 176°; C7-C8-C9-O10 26°; C8-C9-O10-H23 -147°; C8-C9-C11-C12 -37°; hydrogen bond O10-H···N16 1.99 Å", "energy_above_the_lowest_kcal_per_mol": 0.22}
{"conformer": "3", "shape": "H17-O1-N2-C3 -179°; N2-C3-C4-C5 177°; C7-C8-C9-O10 28°; C8-C9-O10-H23 -140°; C8-C9-C11-C12 -45°; hydrogen bond O10-H···N16 1.95 Å", "energy_above_the_lowest_kcal_per_mol": 0.25}

CS(=O)(=O)c1ccc(C=O)o1

{"conformer": "1", "shape": "C1-S2-C5-C6 -115°; C7-C8-C9-O10 1°", "energy_above_the_lowest_kcal_per_mol": 0.00}
{"conformer": "2", "shape": "C1-S2-C5-C6 122°; C7-C8-C9-O10 -177°", "energy_above_the_lowest_kcal_per_mol": 0.69}
{"conformer": "3", "shape": "C1-S2-C5-C6 0°; C7-C8-C9-O10 0°", "energy_above_the_lowest_kcal_per_mol": 3.65}

NC(=O)[C@H]1C[N@]1CF

{"conformer": "1", "shape": "H9-N1-C2-O3 168°; N1-C2-C4-C5 -59°; C5-N6-C7-F8 -34°", "energy_above_the_lowest_kcal_per_mol": 0.00}
{"conformer": "2", "shape": "H9-N1-C2-O3 5°; N1-C2-C4-C5 -60°; C5-N6-C7-F8 90°", "energy_above_the_lowest_kcal_per_mol": 2.03}
{"conformer": "3", "shape": "H9-N1-C2-O3 8°; N1-C2-C4-C5 -61°; C5-N6-C7-F8 -156°", "energy_above_the_lowest_kcal_per_mol": 2.11}

C=CCCc1cccc(C(N)=O)c1

{"conformer": "1", "shape": "C1-C2-C3-C4 -112°; C2-C3-C4-C5 70°; C3-C4-C5-C6 90°; C8-C9-C10-N11 -158°; C9-C10-N11-H24 171°", "energy_above_the_lowest_kcal_per_mol": 0.00}
{"conformer": "2", "shape": "C1-C2-C3-C4 -117°; C2-C3-C4-C5 -179°; C3-C4-C5-C6 -89°; C8-C9-C10-N11 -21°; C9-C10-N11-H24 -22°", "energy_above_the_lowest_kcal_per_mol": 0.17}
{"conformer": "3", "shape": "C1-C2-C3-C4 -118°; C2-C3-C4-C5 -179°; C3-C4-C5-C6 -90°; C8-C9-C10-N11 20°; C9-C10-N11-H24 22°", "energy_above_the_lowest_kcal_per_mol": 0.18}
{"conformer": "4", "shape": "C1-C2-C3-C4 -118°; C2-C3-C4-C5 -179°; C3-C4-C5-C6 90°; C8-C9-C10-N11 21°; C9-C10-N11-H24 22°", "energy_above_the_lowest_kcal_per_mol": 0.20}
{"conformer": "5", "shape": "C1-C2-C3-C4 117°; C2-C3-C4-C5 179°; C3-C4-C5-C6 -90°; C8-C9-C10-N11 20°; C9-C10-N11-H24 21°", "energy_above_the_lowest_kcal_per_mol": 0.23}

N#CC(=O)/C=C\[C@H](O)Br

{"conformer": "1", "shape": "C2-C3-C5-C6 -179°; C5-C6-C7-O8 26°; C6-C7-O8-H13 -45°; hydrogen bond O8-H···O4 1.74 Å", "energy_above_the_lowest_kcal_per_mol": 0.00}
{"conformer": "2", "shape": "C2-C3-C5-C6 172°; C5-C6-C7-O8 -147°; C6-C7-O8-H13 178°", "energy_above_the_lowest_kcal_per_mol": 0.91}
{"conformer": "3", "shape": "C2-C3-C5-C6 2°; C5-C6-C7-O8 -145°; C6-C7-O8-H13 178°", "energy_above_the_lowest_kcal_per_mol": 2.34}
{"conformer": "4", "shape": "C2-C3-C5-C6 -165°; C5-C6-C7-O8 -81°; C6-C7-O8-H13 86°; hydrogen bond O8-H···O4 2.19 Å", "energy_above_the_lowest_kcal_per_mol": 4.50}